**Computed enthalpies of isomers (gas phase, 298.15 K)**

**C7H15NO2 (±0.5 kcal/mol)**

isomer: relative enthalpy (kcal/mol)
CC(C)C[C@@H](CO)C(N)=O: 0.0
CC(=O)O[C@@H](C)CCCN: 6.1
COCCC(=O)CN(C)C: 43.0

**C14H20O7 (±0.3 kcal/mol)**

COC(=O)[C@@]12CCO[C@@H]1O[C@@H](C(=O)[C@]1(OC)C[C@H]1OC)C2: 0.0
COC(=O)[C@@]12CCO[C@@H]1O[C@H](C(=O)[C@@]1(OC)C[C@@H]1OC)C2: 2.2
COC(=O)[C@@]12CCO[C@@H]1O[C@@H](C(=O)[C@@]1(OC)C[C@@H]1OC)C2: 2.3
COC(=O)[C@@]12CCO[C@@H]1O[C@H](C(=O)[C@@]1(OC)C[C@H]1OC)C2: 3.3

**C8H9N3O (±0.5 kcal/mol)**

NCc1cc2cnc(O)cc2[nH]1: 0.0
COc1nc2ccc(N)cc2[nH]1: 3.2
NC(=O)c1nccc(C2CC2)n1: 13.4
NC(=O)c1cnc(C2CC2)cn1: 15.2
N#CCc1ccnc(CCO)n1: 15.3
C[C@@H](c1cocn1)c1ccn[nH]1: 27.7
NC(=O)c1ccc(C2CC2)nn1: 32.2
C[C@@H](N=[N+]=[N-])Oc1ccccc1: 52.6

**C14H15N7O2S (±1 kcal/mol)**

O=C(Nc1ncsn1)c1nnc2c(n1)C[C@@H]2NC(=O)C1CCCC1: 0.0
c1nncc(OC[C@@H]2OCC[C@H]2NCc2nc3cnncc3s2)n1: 28.4

**C3H4N2O (±0.3 kcal/mol)**

Nc1cnco1: 0.0
Nc1ccno1: 19.9

**C10H11BN2O2 (±0.2 kcal/mol)**

C/N=C(\Cc1ccc(C#N)cc1)B(O)O: 0.0
C/N=C(/Cc1ccc(C#N)cc1)B(O)O: 4.2

**C17H17N3O3S (±0.3 kcal/mol)**

CS(=O)(=O)c1ccc(/N=N/c2cccc3c2CCC3)c(/C=N/O)c1: 0.0
CS(=O)(=O)c1ccc(/N=N/c2cccc3c2CCC3)c(/C=N\O)c1: 2.5
CS(=O)(=O)c1ccc(/N=N\c2cccc3c2CCC3)c(/C=N/O)c1: 10.3

**C6H11NO3 (±0.2 kcal/mol)**

COC[C@@H](O)/C=C/C(N)=O: 0.0
COC[C@@H](O)/C=C\C(N)=O: 0.1